Proton affinities (calculated, gas phase, 298.15 K, ±0.4 kcal/mol)

**N#CCC=CCO**

ion formed	atom	proton affinity (kcal/mol)
[NH+]#CCC=CCO	N	195.3
N#CCC=CC[OH2+]	O	193.8

**NC(=O)C=CCO**

ion formed	atom	proton affinity (kcal/mol)
NC(=[OH+])C=CCO	O	220.6

**OCC=CCO**

ion formed	atom	proton affinity (kcal/mol)
OCC=CC[OH2+]	O	205.2

**C#CC=CCOO**

ion formed	atom	proton affinity (kcal/mol)
C#CC=CC[OH+]O	O	186.6
C#CC=CCO[OH2+]	O	184.4

**C#CCC=CCOO**

ion formed	atom	proton affinity (kcal/mol)
C#CCC=CCO[OH2+]	O	187.3
C#CCC=CC[OH+]O	O	183.9

**C=CC=CCOO**

ion formed	atom	proton affinity (kcal/mol)
C=CC=CC[OH+]O	O	184.9
C=CC=CCO[OH2+]	O	179.3